# Heats of reaction, computed (isolated molecules, 298.15 K, ±1.7 to 4 kJ/mol)

reaction: reaction enthalpy (kJ/mol)
C#Cc1ccc2ccc(Cl)cc2n1 + O[N+](=O)[O-] (nitric acid) -> C#Cc1nc2cc(Cl)ccc2cc1[N+](=O)[O-] + O (water): -96.9
C#Cc1ccc2ccc(Cl)cc2n1 + [H][H] (hydrogen) -> C=Cc1ccc2ccc(Cl)cc2n1: -184.6
C#Cc1ccc2ccc(Cl)cc2n1 + O[N+](=O)[O-] (nitric acid) -> C#Cc1ccc2c([N+](=O)[O-])cc(Cl)cc2n1 + O (water): -104.7
C#Cc1ccc2ccc(Cl)cc2n1 + ClCl (chlorine) -> C#Cc1cc(Cl)c2ccc(Cl)cc2n1 + Cl (hydrogen chloride): -120.6
C#Cc1ccc2ccc(Cl)cc2n1 + C (methane) -> C#C (acetylene) + Cc1ccc2ccc(Cl)cc2n1: 17.5
C#Cc1ccc2ccc(Cl)cc2n1 + ClCl (chlorine) -> C#Cc1ccc2ccc(Cl)c(Cl)c2n1 + Cl (hydrogen chloride): -105.6
CC(C)(C)c1ccc(CO)o1 + O[N+](=O)[O-] (nitric acid) -> CC(C)(C)c1cc([N+](=O)[O-])c(CO)o1 + O (water): -126.4
CC(C)(C)c1ccc(CO)o1 -> CC(C)(C)c1ccc(C=O)o1 + [H][H] (hydrogen): 60.9
CC(C)(C)c1ccc(CO)o1 + ClCl (chlorine) -> CC(C)(CCl)c1ccc(CO)o1 + Cl (hydrogen chloride): -118.1
CC(C)(C)c1ccc(CO)o1 + ClCl (chlorine) -> CC(C)(C)c1ccc(C(O)Cl)o1 + Cl (hydrogen chloride): -134.1
CC(C)(C)c1ccc(CO)o1 + C (methane) -> CO (methanol) + Cc1ccc(C(C)(C)C)o1: 16.0
CC(C)(C)c1ccc(CO)o1 + O[N+](=O)[O-] (nitric acid) -> CC(C)(C)c1oc(CO)cc1[N+](=O)[O-] + O (water): -105.8
CC(C)(C)c1ccc(CO)o1 + ClCl (chlorine) -> CC(C)(C)c1cc(Cl)c(CO)o1 + Cl (hydrogen chloride): -113.0
CC(C)(C)c1ccc(CO)o1 + ClCl (chlorine) -> CC(C)(C)c1oc(CO)cc1Cl + Cl (hydrogen chloride): -104.2
COC(=O)CC(=O)N(C)C[N+](=O)[O-] + O (water) -> CN(C[N+](=O)[O-])C(=O)CC(=O)O + CO (methanol): 22.4
COC(=O)CC(=O)N(C)C[N+](=O)[O-] + 3 [H][H] (hydrogen) -> COC(=O)CC(=O)N(C)CN + 2 O (water): -445.2
COC(=O)CC(=O)N(C)C[N+](=O)[O-] + C (methane) -> CCC(=O)N(C)C[N+](=O)[O-] + COC=O (methyl formate): 29.8
COC(=O)CC(=O)N(C)C[N+](=O)[O-] + ClCl (chlorine) -> COC(=O)C(Cl)C(=O)N(C)C[N+](=O)[O-] + Cl (hydrogen chloride): -98.0
COC(=O)CC(=O)N(C)C[N+](=O)[O-] + C (methane) -> CC(=O)N(C)C[N+](=O)[O-] + COC(C)=O (methyl acetate): 0.8
COC(=O)CC(=O)N(C)C[N+](=O)[O-] + ClCl (chlorine) -> COC(=O)CC(=O)N(CCl)C[N+](=O)[O-] + Cl (hydrogen chloride): -118.4
COC(=O)CC(=O)N(C)C[N+](=O)[O-] + O (water) -> CNC[N+](=O)[O-] + COC(=O)CC(=O)O: 13.1
[C-]#[N+]Cc1ccc(N)cc1 + ClCl (chlorine) -> [C-]#[N+]Cc1ccc(N)c(Cl)c1 + Cl (hydrogen chloride): -126.3
[C-]#[N+]Cc1ccc(N)cc1 + ClCl (chlorine) -> [C-]#[N+]C(Cl)c1ccc(N)cc1 + Cl (hydrogen chloride): -109.8
[C-]#[N+]Cc1ccc(N)cc1 + C (methane) -> Cc1ccc(N)cc1 + [C-]#[N+]C (methyl isocyanide): 10.7
[C-]#[N+]Cc1ccc(N)cc1 + O[N+](=O)[O-] (nitric acid) -> [C-]#[N+]Cc1ccc(N)cc1[N+](=O)[O-] + O (water): -122.0
[C-]#[N+]Cc1ccc(N)cc1 + ClCl (chlorine) -> [C-]#[N+]Cc1ccc(N)cc1Cl + Cl (hydrogen chloride): -127.6
[C-]#[N+]Cc1ccc(N)cc1 -> N#CCc1ccc(N)cc1: -96.7
[C-]#[N+]Cc1ccc(N)cc1 + O[N+](=O)[O-] (nitric acid) -> [C-]#[N+]Cc1ccc(N)c([N+](=O)[O-])c1 + O (water): -133.7
C#CC(Cc1ccccc1)C(=O)NCC=C + ClCl (chlorine) -> C#CC(Cc1ccccc1)C(=O)NC(Cl)C=C + Cl (hydrogen chloride): -127.8
C#CC(Cc1ccccc1)C(=O)NCC=C + Cl (hydrogen chloride) -> C#CC(Cc1ccccc1)C(=O)NCC(C)Cl: -80.8
C#CC(Cc1ccccc1)C(=O)NCC=C + Cl (hydrogen chloride) -> C#CC(Cc1ccccc1)C(=O)NCCCCl: -65.1
C#CC(Cc1ccccc1)C(=O)NCC=C + O (water) -> C#CC(Cc1ccccc1)C(=O)NCCCO: -32.9
C#CC(Cc1ccccc1)C(=O)NCC=C + [H][H] (hydrogen) -> C=CCNC(=O)C(C=C)Cc1ccccc1: -165.8
C#CC(Cc1ccccc1)C(=O)NCC=C + [H][H] (hydrogen) -> C#CC(Cc1ccccc1)C(=O)NCCC: -127.5
C#CC(Cc1ccccc1)C(=O)NCC=C + ClCl (chlorine) -> C#CC(Cc1ccccc1Cl)C(=O)NCC=C + Cl (hydrogen chloride): -120.6
C#CC(Cc1ccccc1)C(=O)NCC=C + O[N+](=O)[O-] (nitric acid) -> C#CC(Cc1ccc([N+](=O)[O-])cc1)C(=O)NCC=C + O (water): -115.4
O=C=CBr + Cl (hydrogen chloride) -> O=C=CCl + Br (hydrogen bromide): 14.2